Deprotonation enthalpies of NCCNC(=O)C(N)N, computed (isolated molecules, 298.15 K, machine-learned potential, ±2 kJ/mol):

| ion formed | atom | deprotonation enthalpy (kJ/mol) |
| --- | --- | --- |
| NCC[N-]C(=O)C(N)N | N | 1469.2 |
| [NH-]C(N)C(=O)NCCN | N | 1553.0 |
| NCCNC(=O)[C-](N)N | C | 1568.4 |